Tautomeric equilibria (computed, isolated molecules, 298.15 K, ±0.03 eV)

tautomer A,tautomer B,ΔH (A to B) (eV),ΔG (A to B) (eV)
NC(=O)CNC(=O)c1cccc(C(F)(F)F)c1,NC(=O)CN=C(O)c1cccc(C(F)(F)F)c1,0.438,0.455
NC(=O)CNC(=O)c1cccc(C(F)(F)F)c1,NC(O)=CNC(=O)c1cccc(C(F)(F)F)c1,0.866,0.879
NC(=O)CNC(=O)c1cccc(C(F)(F)F)c1,N=C(O)CNC(=O)c1cccc(C(F)(F)F)c1,0.519,0.542
NC(=O)CNC(=O)c1cccc(C(F)(F)F)c1,NC(O)=CN=C(O)c1cccc(C(F)(F)F)c1,1.431,1.449
NC(=O)CNC(=O)c1cccc(CO)c1,N=C(O)CNC(=O)c1cccc(CO)c1,0.521,0.542
NC(=O)CNC(=O)c1cccc(CO)c1,NC(=O)CN=C(O)c1cccc(CO)c1,0.491,0.506
NC(=O)CNC(=O)c1cccc(CO)c1,N=C(O)CN=C(O)c1cccc(CO)c1,1.124,1.114
NC(=O)CNC(=O)c1cccc(CO)c1,NC(O)=CN=C(O)c1cccc(CO)c1,1.295,1.278
NC(=O)CNC(=O)c1cccc(Cl)c1,N=C(O)CN=C(O)c1cccc(Cl)c1,1.095,1.121
NC(=O)CNC(=O)c1cccc(Cl)c1,NC(O)=CNC(=O)c1cccc(Cl)c1,0.873,0.885
NC(=O)CNC(=O)c1cccc(Cl)c1,NC(=O)CN=C(O)c1cccc(Cl)c1,0.458,0.474
NC(=O)CNC(=O)c1cccc(Cl)c1,NC(O)=CN=C(O)c1cccc(Cl)c1,1.266,1.257